**Calculated conformers of C#CCN[C@@H](F)C(=O)O (isolated molecules, atoms numbered as in the SMILES, hydrogens last, from a machine-learned potential, ±0.4 kJ/mol)**

| conformer | shape | energy above the lowest (kJ/mol) |
| --- | --- | --- |
| 1 | C2-C3-N4-C5 63°; C3-N4-C5-F6 60°; N4-C5-C7-O8 -33°; C5-C7-O9-H15 177° | 0.00 |
| 2 | C2-C3-N4-C5 179°; C3-N4-C5-F6 60°; N4-C5-C7-O8 -34°; C5-C7-O9-H15 177° | 1.74 |
| 3 | C2-C3-N4-C5 64°; C3-N4-C5-F6 64°; N4-C5-C7-O8 127°; C5-C7-O9-H15 -179° | 2.97 |
| 4 | C2-C3-N4-C5 -180°; C3-N4-C5-F6 64°; N4-C5-C7-O8 127°; C5-C7-O9-H15 -180° | 3.61 |
| 5 | C2-C3-N4-C5 -79°; C3-N4-C5-F6 64°; N4-C5-C7-O8 -32°; C5-C7-O9-H15 177° | 4.54 |

15
C#CCN[C@@H](F)C(=O)O conformer 1, 0.00 kJ/mol
C 2.1534 1.1668 -1.9231
C 0.9949 1.1884 -1.5948
C -0.4057 1.2238 -1.1720
N -0.7741 0.0035 -0.4611
C -0.0903 -0.2370 0.7315
F -0.2593 0.7889 1.6914
C -0.6624 -1.4800 1.3940
O -1.8146 -1.8080 1.3193
O 0.2667 -2.1368 2.0974
H 3.1715 1.1496 -2.2236
H -0.5685 2.1203 -0.5681
H -1.0415 1.2964 -2.0523
H -1.7726 -0.0858 -0.3307
H 0.9811 -0.3100 0.5675
H -0.1787 -2.8801 2.5246

15
C#CCN[C@@H](F)C(=O)O conformer 2, 1.74 kJ/mol
C -1.3234 3.3251 0.7327
C -0.5591 2.3950 0.7457
C 0.3419 1.2463 0.7815
N -0.1589 0.1774 -0.0748
C 0.6433 -0.9601 -0.1329
F 0.8422 -1.5802 1.1246
C -0.0444 -2.0201 -0.9789
O -1.2337 -2.1685 -1.0269
O 0.8421 -2.7837 -1.6282
H -1.9940 4.1477 0.7188
H 1.3251 1.5438 0.4129
H 0.4659 0.9223 1.8179
H -1.1264 -0.0572 0.1043
H 1.6414 -0.7279 -0.4974
H 0.3382 -3.4599 -2.0994

15
C#CCN[C@@H](F)C(=O)O conformer 3, 2.97 kJ/mol
C -1.5447 -1.1981 -2.4761
C -1.1905 -1.3342 -1.3333
C -0.7734 -1.4727 0.0619
N 0.3413 -0.5770 0.3716
C 0.0501 0.7923 0.2826
F -0.9087 1.2107 1.2267
C 1.2959 1.6199 0.5391
O 1.7039 2.4770 -0.1920
O 1.8849 1.2725 1.6970
H -1.8541 -1.0860 -3.4854
H -1.6369 -1.2960 0.7086
H -0.4324 -2.4921 0.2329
H 0.7601 -0.8010 1.2636
H -0.3513 1.0399 -0.6957
H 2.6558 1.8446 1.7985

15
C#CCN[C@@H](F)C(=O)O conformer 4, 3.61 kJ/mol
C -0.3009 0.8220 -3.4484
C -0.6149 0.7626 -2.2878
C -0.9983 0.6557 -0.8829
N 0.1002 0.1042 -0.0929
C -0.1785 -0.0360 1.2720
F -1.2120 -0.9574 1.5367
C 1.0445 -0.5334 2.0211
O 1.5082 -0.0001 2.9889
O 1.5392 -1.6496 1.4614
H -0.0235 0.8851 -4.4711
H -1.2292 1.6476 -0.4923
H -1.9060 0.0516 -0.8050
H 0.4636 -0.7510 -0.4911
H -0.4980 0.9088 1.7039
H 2.3055 -1.9101 1.9875